**Enthalpies of isomers, computed (gas phase, 298.15 K)**

C13H21N3O (±0.3 kcal/mol)

isomer: ΔH relative to the lowest isomer listed (kcal/mol)
- c1coc(CN[C@@H]2CCC[C@@H]3CNCN[C@H]32)c1: 0.0
- c1coc(CN[C@@H]2CCC[C@H]3CNCN[C@H]32)c1: 0.5
- c1coc(CN[C@@H]2CCC[C@H]3CNCN[C@@H]32)c1: 2.3
- c1coc(CN[C@@H]2CCC[C@@H]3CNCN[C@@H]32)c1: 5.2

C9H20P2 (±0.2 kcal/mol)

- CP(C)[C@@H]1CC[C@@H](P(C)C)C1: 0.0
- CP(C)[C@@H]1CC[C@H](P(C)C)C1: 0.3

C8H7NO (±0.2 kcal/mol)

- O=C/C=C/c1ccncc1: 0.0
- O=C/C=C\c1ccncc1: 4.9

C14H13NO2 (±0.7 kcal/mol)

- O=C(O)Cc1cccnc1Cc1ccccc1: 0.0
- CC(=O)Oc1ncccc1Cc1ccccc1: 5.8
- COC(=O)c1cccc(Cc2ccccc2)n1: 10.9
- O[C@@H](/C=C/c1ccncc1)Oc1ccccc1: 36.1